Calculated positions (pm), a relaxed molecule. Atoms in the order of the SMILES, hydrogens last

atom x y z
O1 -52.1 -345.9 85.5
N2 -7.3 -235.1 86.2
O3 27.2 -166.2 178.9
O4 5.4 -181.2 -43.5
C5 55.7 -46.8 -45.4
C6 -54.7 52.7 -14.3
C7 -6.0 194.4 -28.3
F8 -103.4 281.9 -2.5
F9 38.5 219.3 -152.3
F10 94.9 220.5 55.6
H11 139.2 -37.3 23.3
H12 91.0 -35.9 -147.6
H13 -90.4 40.2 87.6
H14 -137.9 39.4 -83.1

Bonds of each atom but hydrogen, with their lengths:
O1: N2 119.5
N2: O1 119.5, O3 120.5, O4 141.0
O3: N2 120.5
O4: N2 141.0, C5 143.5
C5: O4 143.5, C6 151.8, H11 108.5, H12 108.7
C6: C5 151.8, C7 150.5, H13 108.7, H14 108.8
C7: C6 150.5, F8 133.4, F9 134.1, F10 133.8
F8: C7 133.4
F9: C7 134.1
F10: C7 133.8

Double bond: O1=N2

SMILES: O=[N+]([O-])OCCC(F)(F)F